## Conformers, computed (gas phase, atoms numbered as in the SMILES, hydrogens last, ±0.4 kJ/mol)

### CC[C@H]1CC[C@]2(Oc3ccc4ccccc4c3)CCC[C@H]2C1

| conformer | shape | relative energy (kJ/mol) |
| --- | --- | --- |
| 1 | C1-C2-C3-C4 174°; C5-C6-O7-C8 -63°; C6-O7-C8-C9 174°; C2 on C3 equatorial; O7 on C6 axial; C18 on C6 equatorial; C20 on C21 equatorial | 0.0 |
| 2 | C1-C2-C3-C4 62°; C5-C6-O7-C8 -64°; C6-O7-C8-C9 176°; C2 on C3 equatorial; O7 on C6 axial; C18 on C6 equatorial; C20 on C21 equatorial | 0.1 |
| 3 | C1-C2-C3-C4 64°; C5-C6-O7-C8 -75°; C6-O7-C8-C9 -102°; C2 on C3 equatorial; O7 on C6 axial; C18 on C6 equatorial; C20 on C21 equatorial | 4.6 |
| 4 | C1-C2-C3-C4 62°; C5-C6-O7-C8 -73°; C6-O7-C8-C9 87°; C2 on C3 equatorial; O7 on C6 axial; C18 on C6 equatorial; C20 on C21 equatorial | 5.2 |
| 5 | C1-C2-C3-C4 173°; C5-C6-O7-C8 -53°; C6-O7-C8-C9 -22°; C2 on C3 equatorial; O7 on C6 axial; C18 on C6 equatorial; C20 on C21 equatorial | 5.9 |

### CC[C@H]1CC[C@]2(Oc3ccc4ccccc4c3)CCC[C@@H]2C1

| conformer | shape | relative energy (kJ/mol) |
| --- | --- | --- |
| 1 | C1-C2-C3-C4 176°; C5-C6-O7-C8 -60°; C6-O7-C8-C9 165°; C2 on C3 equatorial; O7 on C6 axial; C18 on C6 equatorial; C20 on C21 axial | 0.0 |
| 2 | C1-C2-C3-C4 175°; C5-C6-O7-C8 -61°; C6-O7-C8-C9 169°; C2 on C3 equatorial; O7 on C6 axial; C18 on C6 equatorial; C20 on C21 axial | 0.7 |
| 3 | C1-C2-C3-C4 174°; C5-C6-O7-C8 -45°; C6-O7-C8-C9 -50°; C2 on C3 equatorial; O7 on C6 axial; C18 on C6 equatorial; C20 on C21 axial | 3.7 |
| 4 | C1-C2-C3-C4 173°; C5-C6-O7-C8 -69°; C6-O7-C8-C9 -93°; C2 on C3 equatorial; O7 on C6 axial; C18 on C6 equatorial; C20 on C21 axial | 5.2 |
| 5 | C1-C2-C3-C4 -62°; C5-C6-O7-C8 -46°; C6-O7-C8-C9 -53°; C2 on C3 equatorial; O7 on C6 axial; C18 on C6 equatorial; C20 on C21 axial | 6.9 |

### CC[C@H]1CC[C@@]2(Oc3ccc4ccccc4c3)CCC[C@@H]2C1

| conformer | shape | relative energy (kJ/mol) |
| --- | --- | --- |
| 1 | C1-C2-C3-C4 174°; C5-C6-O7-C8 64°; C6-O7-C8-C9 -175°; C2 on C3 axial; O7 on C6 axial; C18 on C6 equatorial; C20 on C21 equatorial | 0.0 |
| 2 | C1-C2-C3-C4 63°; C5-C6-O7-C8 64°; C6-O7-C8-C9 -176°; C2 on C3 axial; O7 on C6 axial; C18 on C6 equatorial; C20 on C21 equatorial | 0.1 |
| 3 | C1-C2-C3-C4 175°; C5-C6-O7-C8 76°; C6-O7-C8-C9 -81°; C2 on C3 axial; O7 on C6 axial; C18 on C6 equatorial; C20 on C21 equatorial | 5.2 |
| 4 | C1-C2-C3-C4 176°; C5-C6-O7-C8 94°; C6-O7-C8-C9 -48°; C2 on C3 axial; O7 on C6 axial; C18 on C6 equatorial; C20 on C21 equatorial | 6.6 |
| 5 | C1-C2-C3-C4 178°; C5-C6-O7-C8 69°; C6-O7-C8-C9 175° | 12.8 |